Distorted molecules, computed forces (hartree/bohr, ±0.00018) and positions (bohr). Atoms in the order of the SMILES, hydrogens last

# CN(C)C[C@H](O)[C@H](O)CCl

Energy above the relaxed shape: 0.3472 hartree

24
forces, positions
C -0.0399 0.0339 0.0947 4.166 -0.774 2.334
N -0.0020 0.1207 -0.1206 3.238 0.250 0.201
C -0.0754 -0.1847 -0.1758 5.017 2.826 -0.175
C 0.0554 -0.0386 0.1217 0.407 1.369 -0.147
C -0.0272 0.2196 0.2573 -1.315 -1.074 -0.361
O 0.2205 -0.2345 -0.3284 -0.615 -2.340 -1.944
C -0.0269 -0.2370 0.2673 -3.767 -0.089 -0.919
O -0.1039 0.1017 0.0598 -4.469 1.102 1.088
C 0.0060 -0.0778 0.0183 -5.456 -2.359 -1.266
Cl -0.0039 -0.0008 -0.0029 -8.611 -1.364 -1.760
H -0.0187 -0.0484 0.0190 3.041 -2.316 2.689
H 0.0154 -0.0244 -0.0212 3.726 0.599 4.066
H 0.0290 -0.0048 -0.0056 6.082 -1.249 2.325
H 0.0933 -0.0409 0.0154 6.666 2.029 -0.477
H -0.0179 0.1480 0.1384 4.980 4.097 0.970
H -0.0255 0.0215 0.0087 4.924 3.216 -2.218
H -0.0114 0.0003 -0.0391 0.226 2.173 1.894
H -0.0054 0.0059 -0.0168 0.551 2.765 -1.576
H -0.0182 0.0163 0.0109 -1.091 -2.053 1.509
H -0.0772 -0.0108 0.0231 1.515 -2.077 -2.313
H 0.0035 0.1839 -0.3220 -3.775 0.630 -2.321
H 0.0472 -0.0114 0.0298 -6.269 1.718 0.587
H -0.0018 0.0473 -0.0383 -5.423 -3.868 0.496
H -0.0148 0.0150 0.0064 -4.748 -3.569 -2.849

# N#C[C@H](C[N+](=O)[O-])C1CCC1

Energy above the relaxed shape: 0.0474 hartree

21
forces, positions
N 0.0411 -0.0419 -0.0283 -5.111 3.015 0.190
C -0.0623 0.0733 0.0442 -3.609 1.637 -0.756
C 0.0173 -0.0750 0.1124 -1.676 0.094 -1.714
C 0.0061 0.0164 0.0497 -2.580 -2.677 -1.265
N -0.0308 0.0069 -0.0256 -0.674 -4.393 -2.293
O 0.0253 -0.0403 0.0471 0.098 -6.046 -1.017
O 0.0088 0.0157 -0.0308 -0.228 -4.199 -4.520
C -0.0008 0.0906 -0.0335 0.845 0.201 -0.212
C 0.0244 -0.0032 -0.0476 1.942 3.103 0.080
C -0.0199 -0.0013 -0.0014 3.048 2.314 2.621
C 0.0367 -0.0299 0.0400 0.979 0.183 2.589
H 0.0172 0.0161 -0.1038 -1.428 0.299 -3.523
H 0.0063 0.0114 -0.0371 -2.816 -3.158 0.856
H -0.0225 -0.0101 -0.0154 -4.294 -3.002 -2.204
H 0.0014 -0.0134 -0.0016 2.332 -0.793 -1.170
H -0.0212 -0.0148 0.0169 3.375 3.840 -1.375
H 0.0010 -0.0058 0.0095 0.414 4.500 0.086
H 0.0002 0.0004 0.0070 2.900 3.728 4.083
H -0.0082 -0.0028 -0.0023 5.011 1.662 2.511
H -0.0129 0.0089 0.0018 1.683 -1.635 3.370
H -0.0073 -0.0010 -0.0010 -0.683 0.844 3.570

# NC(=O)CCO

Energy above the relaxed shape: 0.0349 hartree

13
forces, positions
N -0.0806 0.0265 -0.0654 2.170 3.512 0.392
C -0.0184 0.0682 -0.0475 1.297 1.112 0.679
O 0.0604 -0.0833 0.0793 2.331 -0.279 2.001
C -0.0417 0.0160 -0.0674 -0.942 0.352 -0.741
C -0.0446 -0.0399 0.0249 -1.947 -2.154 -0.072
O -0.0084 -0.0200 -0.0260 -0.209 -4.086 -0.505
H 0.0390 0.0122 0.0201 3.718 4.058 1.157
H 0.0301 -0.0267 0.0333 1.166 4.725 -0.885
H 0.0169 -0.0065 -0.0143 -2.527 1.726 -0.360
H -0.0073 0.0200 0.0431 -0.495 0.099 -2.930
H 0.0460 0.0176 0.0169 -3.860 -2.721 -1.129
H -0.0004 0.0069 -0.0087 -2.461 -2.250 1.966
H 0.0090 0.0090 0.0116 1.244 -3.856 0.508

# CS(=O)(=O)CCCCOS(C)(=O)=O

Energy above the relaxed shape: 0.0551 hartree

27
forces, positions
C 0.0694 -0.0474 0.0503 4.092 2.156 -2.778
S 0.1107 -0.0293 0.0890 3.534 -0.743 -4.357
O -0.0476 0.0216 -0.0104 5.911 -2.196 -3.953
O -0.0365 0.0138 -0.0833 2.739 -0.251 -6.778
C -0.0012 -0.0289 0.0205 1.250 -2.203 -2.545
C -0.0246 0.0833 0.0123 -1.251 -1.031 -2.787
C 0.0081 -0.0502 -0.0373 -3.338 -2.148 -1.128
C 0.0992 0.0570 -0.0184 -3.056 -2.036 1.642
O -0.0339 -0.0426 -0.0083 -3.019 0.823 2.247
S 0.0230 0.0496 -0.0179 -0.713 2.146 3.353
C 0.0157 -0.0161 0.0367 -1.324 2.198 6.570
O 0.0037 -0.0347 0.0126 -0.861 4.734 2.448
O -0.0041 0.0012 0.0062 1.512 0.686 2.840
H -0.0489 0.0391 0.0004 2.594 3.332 -2.866
H -0.0242 0.0084 -0.0486 4.807 1.737 -0.669
H -0.0023 0.0003 -0.0053 5.744 2.942 -3.715
H 0.0109 -0.0018 -0.0015 1.070 -4.159 -3.179
H -0.0040 -0.0005 -0.0150 1.966 -2.183 -0.567
H -0.0042 -0.0383 -0.0154 -1.057 1.088 -2.064
H 0.0031 -0.0130 0.0209 -1.837 -0.731 -4.811
H 0.0059 0.0203 0.0143 -3.619 -4.200 -1.755
H -0.0237 0.0164 -0.0046 -5.070 -1.332 -1.655
H -0.0625 -0.0250 0.0401 -4.407 -2.878 2.640
H -0.0166 0.0047 -0.0096 -1.181 -2.732 2.348
H -0.0189 -0.0138 -0.0147 0.246 3.265 7.562
H 0.0029 0.0239 -0.0097 -1.398 0.191 7.317
H 0.0007 0.0019 -0.0034 -3.128 3.105 6.938